Enthalpies of isomers of C21H24N2O, calculated (isolated molecules, 298.15 K, ±1.4 kJ/mol):

| isomer | enthalpy above the lowest of these (kJ/mol) |
| --- | --- |
| CC(=O)[C@]12CCCC[C@H]1C[C@H](/C=C/c1ccc3nnccc3c1)C2 | 0 |
| CC(=O)[C@]12CCCC[C@H]1C[C@@H](/C=C/c1ccc3nnccc3c1)C2 | 1 |
| CC(=O)[C@]12CCCC[C@@H]1C[C@H](/C=C/c1ccc3nnccc3c1)C2 | 10 |
| CC(=O)[C@]12CCCC[C@H]1C[C@@H](/C=C\c1ccc3nnccc3c1)C2 | 10 |